Calculated positions (Å) and forces (eV/Å, ±0.009), distorted molecules. Atoms in the order of the SMILES, hydrogens last

**CC(=O)OC(=O)CC(=O)B(O)O**

Energy above the relaxed shape: 0.334 eV

19
positions, forces
C -2.698 1.494 -0.545 -0.533 1.199 0.307
C -1.277 1.133 -0.533 1.894 0.568 0.568
O -0.693 0.409 -1.292 -0.544 0.271 0.399
O -0.607 1.868 0.518 -1.593 -1.120 -1.703
C 0.682 1.637 0.894 -0.429 1.156 0.961
O 1.103 2.433 1.689 0.518 -0.457 -0.206
C 1.426 0.476 0.370 1.776 0.016 -0.902
C 0.814 -0.850 0.608 -1.303 0.159 1.074
O -0.072 -0.963 1.455 0.126 -0.138 -0.119
B 1.227 -2.146 -0.171 -0.295 -0.980 0.397
O 0.603 -3.315 0.109 0.227 0.077 -0.288
O 2.226 -2.067 -1.036 1.489 -1.787 -2.268
H -3.225 0.996 -1.334 -0.110 -0.154 -0.314
H -2.833 2.592 -0.591 0.334 -0.508 -0.363
H -3.142 1.281 0.408 -0.156 -0.512 0.521
H 2.410 0.489 0.881 -0.415 -0.007 -0.280
H 1.621 0.564 -0.716 -0.058 0.128 0.583
H -0.042 -3.186 0.800 -0.339 0.082 0.288
H 2.435 -2.926 -1.538 -0.590 2.008 1.345

**C=C[C@H](O/C=C\OC(F)(F)F)C(F)(F)F**

Energy above the relaxed shape: 1.500 eV

21
positions, forces
C -1.287 -0.975 1.279 0.921 -0.465 0.687
C 0.059 -0.872 1.373 -1.788 -0.433 -1.070
C 0.770 0.370 1.003 1.518 -0.722 -1.874
O 1.808 0.083 -0.022 0.156 0.003 0.818
C 1.535 -0.260 -1.334 -5.605 2.484 2.400
C 0.294 -0.009 -1.921 4.539 -2.121 -2.822
O -0.753 0.675 -1.390 -1.343 -0.931 -1.090
C -1.949 0.234 -1.967 1.892 -1.532 -1.564
F -2.864 0.832 -1.376 -2.788 2.132 1.658
F -2.049 0.458 -3.304 0.647 0.299 0.909
F -2.174 -1.083 -1.843 0.741 0.112 0.235
C 1.493 0.872 2.230 5.451 0.832 -5.272
F 2.275 2.053 1.917 -1.559 -1.912 0.575
F 0.655 1.175 3.063 -2.921 1.170 4.480
F 2.424 -0.015 2.629 -0.828 0.359 0.538
H -1.941 -0.148 1.080 0.079 0.417 -0.175
H -1.802 -1.901 1.510 0.223 -0.020 -0.067
H 0.676 -1.745 1.514 0.056 -0.060 0.292
H 0.123 1.129 0.607 -0.366 0.413 0.217
H 2.369 -0.656 -1.780 1.430 -0.919 -1.298
H 0.274 -0.339 -3.052 -0.453 0.893 2.422

**COC(=O)CN(C)C(=O)CBr**

Energy above the relaxed shape: 4.815 eV

21
positions, forces
C 3.592 0.561 0.729 4.969 2.424 -4.277
O 2.742 -0.144 -0.019 -4.952 -1.426 -2.359
C 1.346 0.247 0.038 3.381 -2.778 -0.337
O 0.927 1.082 0.744 -0.219 1.876 1.071
C 0.416 -0.693 -0.732 11.092 1.847 -6.851
N -0.743 -0.331 -0.611 -15.538 1.539 4.781
C -1.534 0.747 -1.276 4.475 -0.367 -1.832
C -1.357 -0.903 0.606 -4.692 10.351 -10.068
O -0.780 -1.677 1.123 4.933 -8.777 7.468
C -2.751 -0.310 0.816 -1.105 -3.938 3.725
Br -4.208 -1.241 -0.241 1.032 0.333 0.618
H 3.733 1.644 0.201 -0.239 -2.149 2.108
H 3.387 0.454 1.692 -1.145 0.791 4.330
H 4.598 0.004 0.626 -1.269 1.080 -0.079
H 0.700 -1.660 -0.641 0.494 -3.107 1.007
H 0.625 -0.559 -1.911 0.586 -0.032 1.991
H -1.054 0.642 -2.288 -1.243 0.453 0.225
H -2.611 0.743 -1.307 0.069 -0.662 0.196
H -1.103 1.679 -0.930 -0.537 0.538 0.300
H -2.852 -0.665 1.903 -0.720 0.248 -1.343
H -3.123 0.664 0.869 0.626 1.758 -0.675

**C[Si](C)(C)CC=C=Cc1cccs1**

Energy above the relaxed shape: 10.893 eV

29
positions, forces
C 2.198 -0.809 -3.453 -0.581 0.452 0.622
Si 1.965 -0.941 -1.579 -1.065 -1.514 0.338
C 2.830 0.552 -0.645 -5.455 -4.964 3.560
C 2.561 -2.677 -0.920 4.780 7.104 2.119
C 0.001 -1.029 -1.221 2.684 6.010 -0.427
C -0.207 -0.969 0.239 4.008 -15.764 -9.239
C -0.586 -0.189 0.970 -4.694 17.660 14.614
C -0.779 0.999 1.832 -9.164 -8.323 -7.351
C -2.358 1.323 2.104 7.157 4.283 3.121
C -2.669 2.511 2.953 -14.378 -14.494 -11.374
C -4.099 2.512 2.714 -0.870 6.303 7.137
C -4.878 1.640 2.091 16.403 0.501 -0.728
S -3.534 0.599 1.339 -4.370 -1.917 -1.500
H 1.739 0.149 -3.765 0.624 -0.205 0.074
H 3.283 -0.833 -3.624 -0.425 0.006 -0.510
H 1.619 -1.559 -4.010 0.597 -0.108 0.227
H 2.343 1.356 -1.035 -1.042 2.647 -0.593
H 2.388 0.237 0.537 1.864 1.422 -3.292
H 3.801 0.465 -0.854 3.877 -0.012 -0.084
H 2.258 -3.440 -1.359 -3.928 -6.532 -4.110
H 2.386 -2.800 0.143 0.499 0.126 0.210
H 3.665 -2.815 -1.263 -1.167 0.690 1.407
H -0.345 0.065 -1.647 0.673 -2.259 0.961
H -0.577 -1.660 -1.779 -1.188 -2.211 -1.036
H -0.198 -2.103 0.782 0.252 2.381 -1.374
H -0.133 1.421 2.369 5.342 3.299 4.023
H -2.025 2.953 3.276 12.182 9.663 7.043
H -4.607 3.326 3.570 0.714 -2.050 -2.801
H -5.738 1.503 2.039 -13.332 -2.192 -1.037

**NC(=O)C[C@H](N)[C@@H]1CO1**

Energy above the relaxed shape: 0.193 eV

19
positions, forces
N -0.443 -2.690 0.056 0.024 1.936 -1.226
C 0.465 -2.052 0.829 -0.109 -0.128 -0.154
O 0.955 -2.581 1.808 0.244 0.227 0.199
C 0.866 -0.624 0.383 0.355 -1.554 0.682
C -0.246 0.221 -0.167 1.182 0.140 -1.407
N -0.587 -0.273 -1.499 -2.464 0.373 -0.355
C 0.215 1.635 -0.276 -0.492 0.827 1.293
C -0.209 2.621 0.745 -0.264 -0.361 -0.520
O -0.812 2.564 -0.583 0.039 0.215 0.466
H -0.766 -3.581 0.299 -0.279 -1.137 0.454
H -0.831 -2.185 -0.747 0.224 -0.377 0.473
H 1.319 -0.217 1.273 -0.002 0.390 0.258
H 1.693 -0.751 -0.330 -0.294 0.176 -0.102
H -1.133 0.172 0.428 -0.499 -0.026 0.487
H 0.158 -0.212 -2.156 0.806 0.142 -0.257
H -1.358 0.324 -1.884 0.986 -0.809 0.468
H 1.146 1.815 -0.784 0.315 -0.061 -0.260
H 0.379 3.513 0.931 -0.034 -0.117 -0.064
H -0.861 2.290 1.564 0.262 0.143 -0.436

**C#CC/C=C/[C@H](OC=C)OC(F)(F)F**

Energy above the relaxed shape: 0.390 eV

23
positions, forces
C 0.867 3.280 -2.594 0.319 -0.014 -0.792
C 0.451 3.106 -1.485 -0.664 -0.068 1.362
C -0.084 2.913 -0.118 1.716 0.609 0.055
C -0.399 1.501 0.223 0.693 -0.546 -2.410
C -0.245 0.471 -0.623 0.021 0.451 0.327
C -0.624 -0.929 -0.295 -0.979 0.009 0.932
O -0.838 -1.134 1.081 0.878 -0.079 0.639
C 0.293 -0.998 1.936 -1.465 0.158 -1.404
C 0.130 -1.021 3.256 3.125 0.165 -1.731
O 0.373 -1.784 -0.800 1.765 0.663 0.073
C 0.039 -2.993 -1.185 -1.076 -1.496 0.379
F -0.838 -2.958 -2.189 -0.085 -0.149 -0.286
F 1.111 -3.666 -1.594 -0.408 0.416 0.379
F -0.577 -3.698 -0.187 0.697 0.324 -0.770
H 1.243 3.385 -3.580 0.005 0.068 0.000
H 0.697 3.312 0.610 -0.943 -0.459 -0.742
H -0.963 3.520 0.026 -0.322 0.299 0.008
H -0.796 1.337 1.158 -0.761 -0.381 2.042
H 0.124 0.612 -1.623 0.152 0.177 -0.238
H -1.565 -1.219 -0.772 -0.004 0.212 0.160
H 1.215 -0.847 1.380 -0.060 -0.076 0.430
H 1.087 -0.961 3.775 -0.664 0.013 0.393
H -0.779 -1.216 3.683 -1.941 -0.294 1.196

**C(=CCc1ccccc1)=CC1CCC1**

Energy above the relaxed shape: 0.254 eV

30
positions, forces
C -2.033 -0.348 0.578 -0.002 -0.014 0.001
C -2.123 -1.639 0.389 0.007 -0.019 0.003
C -0.948 -2.590 0.514 -0.008 0.015 -0.010
C 0.370 -1.877 0.612 0.000 -0.015 -0.004
C 0.863 -1.451 1.844 -0.007 -0.003 -0.017
C 2.056 -0.742 1.925 0.017 0.004 0.050
C 2.775 -0.448 0.772 -0.009 0.003 -0.025
C 2.292 -0.868 -0.463 -0.027 -0.016 0.004
C 1.097 -1.577 -0.539 0.032 0.017 0.012
C -1.863 0.938 0.748 0.005 -0.015 -0.092
C -1.415 1.872 -0.332 -0.348 0.048 -0.722
C -1.174 1.329 -1.801 4.385 -0.761 4.266
C 0.102 2.273 -1.810 -0.712 -0.050 -0.316
C 0.054 2.377 -0.270 -0.278 -0.370 -0.377
H -3.082 -2.076 0.131 -0.009 -0.008 0.002
H -1.097 -3.229 1.387 0.000 -0.001 0.006
H -0.946 -3.249 -0.357 -0.001 0.002 0.003
H 0.305 -1.674 2.744 -0.003 0.003 0.005
H 2.427 -0.421 2.890 -0.011 -0.005 -0.026
H 3.703 0.101 0.834 0.010 0.008 0.004
H 2.844 -0.647 -1.366 0.007 0.000 -0.001
H 0.724 -1.902 -1.502 -0.004 -0.002 -0.007
H -2.001 1.356 1.740 0.010 0.017 0.028
H -2.093 2.727 -0.396 0.008 0.047 0.134
H -1.888 1.415 -2.497 -2.556 0.369 -2.480
H -0.795 0.280 -1.677 -0.576 0.748 -0.406
H -0.158 3.219 -2.283 0.122 0.080 0.028
H 1.016 1.889 -2.256 -0.040 -0.055 -0.033
H 0.239 3.347 0.188 -0.034 -0.021 -0.042
H 0.688 1.623 0.196 0.019 -0.004 0.011

**Nc1ccc(C(=S)Cc2cccs2)cc1**

Energy above the relaxed shape: 2.152 eV

26
positions, forces
N 1.877 -3.792 -0.775 4.844 -4.860 -2.515
C 1.374 -2.756 -0.216 -2.852 4.220 2.587
C 0.175 -2.093 -0.683 2.829 -5.467 -4.447
C -0.355 -1.105 -0.092 0.584 4.026 5.561
C 0.221 -0.542 1.186 -3.943 0.857 -4.100
C -0.392 0.631 1.773 -1.351 0.594 0.790
S 0.142 1.321 3.179 -0.079 -0.095 -0.526
C -1.739 1.245 1.140 0.664 -3.833 2.283
C -1.432 1.914 -0.061 1.563 3.546 -3.141
C -0.365 2.848 -0.310 -3.532 -2.530 -1.708
C -0.391 3.373 -1.589 -3.133 -0.040 -1.983
C -1.608 3.004 -2.305 3.368 1.652 -0.027
S -2.476 1.922 -1.439 -0.914 -1.207 1.373
C 1.315 -1.131 1.619 2.383 -1.121 2.488
C 1.842 -2.260 0.982 2.154 -0.216 1.038
H 2.905 -4.098 -0.500 -3.171 0.990 -0.689
H 1.694 -3.977 -1.764 -0.023 0.165 0.765
H -0.221 -2.445 -1.680 0.256 0.316 1.171
H -1.175 -0.691 -0.511 -2.471 1.482 -1.047
H -2.449 0.387 0.963 0.645 0.701 0.120
H -2.174 1.823 1.927 -0.188 0.656 0.311
H 0.404 2.984 0.315 2.551 0.493 2.462
H 0.282 4.073 -2.036 0.418 0.175 0.084
H -1.886 3.320 -3.313 0.110 -0.239 0.504
H 1.687 -0.715 2.594 0.187 -0.724 -1.104
H 2.768 -2.732 1.397 -0.899 0.460 -0.252